Distorted molecules: computed positions (Å) and forces (eV/Å, ±0.009); atoms in the order of the SMILES, hydrogens last

O[C@@H](/C=C/c1ccncc1)OC(F)(F)F

Energy above the relaxed shape: 0.456 eV

atom,x (Å),y (Å),z (Å),Fx (eV/Å),Fy (eV/Å),Fz (eV/Å)
O1,0.242,0.439,2.674,0.009,-0.002,0.023
C2,-0.460,-0.554,2.023,0.019,0.025,0.005
C3,-0.372,-0.376,0.545,0.034,0.072,-0.400
C4,0.170,0.702,-0.025,0.356,1.075,-0.902
C5,0.309,1.037,-1.505,-2.385,-7.937,2.880
C6,0.651,2.198,-1.930,1.420,4.812,-1.254
C7,0.756,2.424,-3.296,0.021,-0.021,-1.014
N8,0.522,1.493,-4.222,0.202,0.750,0.236
C9,0.171,0.282,-3.775,-0.211,-0.693,0.457
C10,0.039,-0.044,-2.433,0.502,1.756,-0.295
O11,0.111,-1.860,2.296,-0.009,-0.003,0.010
C12,-0.388,-2.484,3.368,0.019,-0.024,-0.020
F13,-0.354,-1.714,4.472,-0.001,0.018,0.016
F14,0.321,-3.570,3.599,-0.008,0.007,-0.001
F15,-1.667,-2.842,3.209,0.002,0.004,-0.009
H16,0.058,0.381,3.615,-0.004,-0.007,0.006
H17,-1.503,-0.589,2.350,0.004,-0.001,-0.014
H18,-0.793,-1.185,-0.035,-0.011,-0.015,0.012
H19,0.556,1.484,0.617,-0.017,-0.059,0.167
H20,0.858,2.997,-1.230,0.031,0.102,-0.070
H21,1.044,3.401,-3.665,-0.009,-0.020,-0.023
H22,-0.011,-0.467,-4.534,0.003,-0.004,-0.049
H23,-0.231,-1.052,-2.156,0.033,0.164,0.238

C#C[C@H]1C=C[C@@H](c2ccc([N+](=O)[O-])cc2)C=C1

Energy above the relaxed shape: 5.140 eV

atom,x (Å),y (Å),z (Å),Fx (eV/Å),Fy (eV/Å),Fz (eV/Å)
C1,0.102,4.002,-1.389,-0.503,0.028,0.278
C2,0.734,3.417,-0.505,-2.132,1.942,-3.787
C3,1.557,2.691,0.391,-0.328,0.952,0.461
C4,0.688,2.342,1.550,1.331,-5.794,0.007
C5,0.612,0.979,1.854,-2.039,2.680,1.849
C6,1.192,-0.184,1.095,-2.940,2.527,-1.113
C7,-0.048,-0.921,0.322,7.708,-5.742,9.017
C8,-0.758,-0.392,-0.552,-6.264,0.449,-4.514
C9,-1.862,-1.104,-1.057,3.654,-4.278,4.327
C10,-1.940,-2.539,-0.585,-1.670,6.621,-5.778
N11,-2.813,-3.241,-1.405,-5.898,-3.198,-1.578
O12,-3.167,-4.426,-1.081,1.798,1.877,-0.166
O13,-3.492,-2.675,-2.325,2.123,-0.424,1.528
C14,-0.972,-3.116,0.072,0.612,-3.312,4.024
C15,-0.157,-2.328,0.786,-0.551,5.020,-3.700
C16,2.085,0.470,0.078,1.478,-14.647,0.190
C17,2.328,1.582,-0.303,0.547,10.342,-1.072
H18,-0.597,4.539,-2.113,1.580,-1.141,1.556
H19,2.242,3.422,0.709,1.376,0.963,0.712
H20,0.189,2.962,2.235,-0.322,1.335,0.186
H21,-0.068,0.831,2.759,1.046,-0.481,-1.245
H22,1.626,-0.853,1.826,0.512,-0.300,-0.476
H23,-0.673,0.591,-0.727,0.442,3.473,-1.188
H24,-2.458,-0.715,-1.745,-2.763,1.273,-2.621
H25,-1.093,-4.134,0.424,0.147,-0.295,-0.696
H26,0.519,-2.655,1.436,2.529,-1.435,2.621
H27,2.682,-0.445,-0.524,-1.238,2.284,1.474
H28,3.081,1.991,-0.969,-0.238,-0.718,-0.294